## Bond dissociation enthalpies, computed (gas phase, 298.15 K, ±2 kJ/mol)

### CC(=O)OCN=C[SiH3]

| bond | radicals formed | bond dissociation enthalpy (kJ/mol) |
| --- | --- | --- |
| C-H | [CH2]C(=O)OCN=C[SiH3] + [H] | 415 |
| C-O | C[C]=O + [O]CN=C[SiH3] | 408 |
| C-C | [CH3] + O=[C]OCN=C[SiH3] | 394 |
| C-H | CC(=O)OCN=[C][SiH3] + [H] | 378 |
| Si-H | CC(=O)OCN=C[SiH2] + [H] | 377 |
| C-Si | [CH]=NCOC(C)=O + [SiH3] | 344 |
| C-H | CC(=O)O[CH]N=C[SiH3] + [H] | 341 |
| C-O | CC([O])=O + [CH2]N=C[SiH3] | 319 |
| C-N | [CH2]OC(C)=O + [N]=C[SiH3] | 293 |

### CC(=O)OCN=Cc1ccncc1

| bond | radicals formed | bond dissociation enthalpy (kJ/mol) |
| --- | --- | --- |
| C-H | CC(=O)OCN=Cc1[c]cncc1 + [H] | 475 |
| C-H | CC(=O)OCN=Cc1c[c]ncc1 + [H] | 451 |
| C-C | [CH]=NCOC(C)=O + [c]1ccncc1 | 444 |
| C-H | CC(=O)OCN=[C]c1ccncc1 + [H] | 417 |
| C-H | [CH2]C(=O)OCN=Cc1ccncc1 + [H] | 412 |
| C-O | C[C]=O + [O]CN=Cc1ccncc1 | 408 |
| C-C | [CH3] + O=[C]OCN=Cc1ccncc1 | 394 |
| C-H | CC(=O)O[CH]N=Cc1ccncc1 + [H] | 330 |
| C-N | [CH2]OC(C)=O + [N]=Cc1ccncc1 | 328 |
| C-O | CC([O])=O + [CH2]N=Cc1ccncc1 | 308 |

### CC(C)(C)CN=CCCO

| bond | radicals formed | bond dissociation enthalpy (kJ/mol) |
| --- | --- | --- |
| O-H | CC(C)(C)CN=CCC[O] + [H] | 454 |
| C-H | [CH2]C(C)(C)CN=CCCO + [H] | 429 |
| C-O | [CH2]CC=NCC(C)(C)C + [OH] | 408 |
| C-H | CC(C)(C)CN=[C]CCO + [H] | 406 |
| C-H | CC(C)(C)CN=CC[CH]O + [H] | 395 |
| C-C | [CH]=NCC(C)(C)C + [CH2]CO | 391 |
| C-H | CC(C)(C)CN=C[CH]CO + [H] | 373 |
| C-C | [CH3] + C[C](C)CN=CCCO | 369 |
| C-H | CC(C)(C)[CH]N=CCCO + [H] | 368 |
| C-C | [CH2]C=NCC(C)(C)C + [CH2]O | 329 |
| C-N | [CH2]C(C)(C)C + [N]=CCCO | 328 |
| C-C | C[C](C)C + [CH2]N=CCCO | 322 |

### CC(C)(C)CN=CCN

| bond | radicals formed | bond dissociation enthalpy (kJ/mol) |
| --- | --- | --- |
| C-H | [CH2]C(C)(C)CN=CCN + [H] | 429 |
| N-H | CC(C)(C)CN=CC[NH] + [H] | 419 |
| C-H | CC(C)(C)CN=[C]CN + [H] | 405 |
| C-C | [CH3] + C[C](C)CN=CCN | 371 |
| C-H | CC(C)(C)[CH]N=CCN + [H] | 368 |
| C-C | [CH]=NCC(C)(C)C + [CH2]N | 348 |
| C-N | [CH2]C(C)(C)C + [N]=CCN | 322 |
| C-C | C[C](C)C + [CH2]N=CCN | 322 |
| C-H | CC(C)(C)CN=C[CH]N + [H] | 317 |
| C-N | [CH2]C=NCC(C)(C)C + [NH2] | 313 |

### CC(C)C=NCN

| bond | radicals formed | bond dissociation enthalpy (kJ/mol) |
| --- | --- | --- |
| C-H | [CH2]C(C)C=NCN + [H] | 427 |
| N-H | CC(C)C=NC[NH] + [H] | 423 |
| C-H | CC(C)[C]=NCN + [H] | 405 |
| C-C | C[CH]C + [CH]=NCN | 370 |
| C-H | C[C](C)C=NCN + [H] | 352 |
| C-H | CC(C)C=N[CH]N + [H] | 331 |
| C-N | [CH2]N=CC(C)C + [NH2] | 323 |
| C-C | [CH3] + C[CH]C=NCN | 320 |
| C-N | CC(C)C=[N] + [CH2]N | 294 |

### CC(C)C=NCc1ccncc1

| bond | radicals formed | bond dissociation enthalpy (kJ/mol) |
| --- | --- | --- |
| C-H | CC(C)C=NCc1[c]cncc1 + [H] | 478 |
| C-H | CC(C)C=NCc1c[c]ncc1 + [H] | 448 |
| C-H | [CH2]C(C)C=NCc1ccncc1 + [H] | 427 |
| C-H | CC(C)[C]=NCc1ccncc1 + [H] | 407 |
| C-C | [CH2]N=CC(C)C + [c]1ccncc1 | 381 |
| C-C | C[CH]C + [CH]=NCc1ccncc1 | 376 |
| C-H | C[C](C)C=NCc1ccncc1 + [H] | 351 |
| C-H | CC(C)C=N[CH]c1ccncc1 + [H] | 327 |
| C-C | [CH3] + C[CH]C=NCc1ccncc1 | 320 |
| C-N | CC(C)C=[N] + [CH2]c1ccncc1 | 264 |

### CC(C)CN=CCN

| bond | radicals formed | bond dissociation enthalpy (kJ/mol) |
| --- | --- | --- |
| C-H | [CH2]C(C)CN=CCN + [H] | 426 |
| N-H | CC(C)CN=CC[NH] + [H] | 419 |
| C-H | C[C](C)CN=CCN + [H] | 409 |
| C-H | CC(C)CN=[C]CN + [H] | 404 |
| C-C | [CH3] + C[CH]CN=CCN | 373 |
| C-H | CC(C)[CH]N=CCN + [H] | 366 |
| C-C | [CH]=NCC(C)C + [CH2]N | 347 |
| C-C | C[CH]C + [CH2]N=CCN | 324 |
| C-N | [CH2]C(C)C + [N]=CCN | 318 |
| C-H | CC(C)CN=C[CH]N + [H] | 317 |
| C-N | [CH2]C=NCC(C)C + [NH2] | 312 |

### CC(C)CN=COc1ccccc1

| bond | radicals formed | bond dissociation enthalpy (kJ/mol) |
| --- | --- | --- |
| C-H | CC(C)CN=COc1cc[c]cc1 + [H] | 474 |
| C-H | CC(C)CN=COc1c[c]ccc1 + [H] | 472 |
| C-H | CC(C)CN=COc1[c]cccc1 + [H] | 470 |
| C-H | CC(C)CN=[C]Oc1ccccc1 + [H] | 428 |
| C-H | [CH2]C(C)CN=COc1ccccc1 + [H] | 427 |
| C-H | C[C](C)CN=COc1ccccc1 + [H] | 409 |
| C-C | [CH3] + C[CH]CN=COc1ccccc1 | 375 |
| C-H | CC(C)[CH]N=COc1ccccc1 + [H] | 374 |
| C-O | CC(C)CN=C[O] + [c]1ccccc1 | 368 |
| C-N | [CH2]C(C)C + [N]=COc1ccccc1 | 345 |
| C-C | C[CH]C + [CH2]N=COc1ccccc1 | 331 |
| C-O | [CH]=NCC(C)C + [O]c1ccccc1 | 307 |